Conformers, computed (gas phase, atoms numbered as in the SMILES, hydrogens last, machine-learned potential, ±0.4 kJ/mol)

N[C@@H]1C[C@@H](C(=O)O)CCC1=O:

conformer,shape,energy above the lowest (kJ/mol)
1,H12-N1-C2-C3 73°; C3-C4-C5-O6 124°; C4-C5-O7-H18 -179°,0.00
2,H12-N1-C2-C3 136°; C3-C4-C5-O6 2°; C4-C5-O7-H18 179°; hydrogen bond N1-H···O11 2.16 Å,0.82
3,H12-N1-C2-C3 -57°; C3-C4-C5-O6 111°; C4-C5-O7-H18 179°,6.90
4,H12-N1-C2-C3 65°; C3-C4-C5-O6 19°; C4-C5-O7-H18 -178°,12.29
5,H12-N1-C2-C3 61°; C3-C4-C5-O6 94°; C4-C5-O7-H18 176°,15.56

N[C@@H]1C[C@H](C(=O)O)CCC1=O:

conformer,shape,energy above the lowest (kJ/mol)
1,H12-N1-C2-C3 176°; C3-C4-C5-O6 -105°; C4-C5-O7-H18 -178°,0.00
2,H12-N1-C2-C3 172°; C3-C4-C5-O6 -19°; C4-C5-O7-H18 178°,0.17
3,H12-N1-C2-C3 177°; C3-C4-C5-O6 122°; C4-C5-O7-H18 -179°,2.66
4,H12-N1-C2-C3 -98°; C3-C4-C5-O6 106°; C4-C5-O7-H18 178°,4.07
5,H12-N1-C2-C3 -56°; C3-C4-C5-O6 -138°; C4-C5-O7-H18 177°,5.23

CSc1cc(C(=O)CO)c([P@@](C)CO)cc1NO:

conformer,shape,energy above the lowest (kJ/mol)
1,C1-S2-C3-C4 110°; C4-C5-C6-O7 168°; C5-C6-C8-O9 -178°; C6-C8-O9-H25 0°; C5-C10-P11-C12 86°; hydrogen bond O9-H···O7 1.97 Å,0.00
2,C1-S2-C3-C4 -16°; C4-C5-C6-O7 31°; C5-C6-C8-O9 173°; C6-C8-O9-H25 2°; C5-C10-P11-C12 158°; hydrogen bond O9-H···O7 1.97 Å,7.63
3,C1-S2-C3-C4 -18°; C4-C5-C6-O7 49°; C5-C6-C8-O9 178°; C6-C8-O9-H25 -4°; C5-C10-P11-C12 131°; hydrogen bond O9-H···O7 2.01 Å,14.87
4,C1-S2-C3-C4 14°; C4-C5-C6-O7 43°; C5-C6-C8-O9 176°; C6-C8-O9-H25 -2°; C5-C10-P11-C12 145°; hydrogen bond O9-H···O7 1.99 Å,15.38
5,C1-S2-C3-C4 -108°; C4-C5-C6-O7 -44°; C5-C6-C8-O9 -22°; C6-C8-O9-H25 84°; C5-C10-P11-C12 -173°,17.56

C=C/C=C(/C(=O)COC)C(C)(C)C:

conformer,shape,energy above the lowest (kJ/mol)
1,C1-C2-C3-C4 -178°; C3-C4-C5-O6 135°; C4-C5-C7-O8 -27°; C5-C7-O8-C9 -69°; C3-C4-C10-C11 -71°,0.00
2,C1-C2-C3-C4 -179°; C3-C4-C5-O6 59°; C4-C5-C7-O8 13°; C5-C7-O8-C9 81°; C3-C4-C10-C11 64°,0.87
3,C1-C2-C3-C4 -179°; C3-C4-C5-O6 119°; C4-C5-C7-O8 179°; C5-C7-O8-C9 -75°; C3-C4-C10-C11 55°,1.91
4,C1-C2-C3-C4 179°; C3-C4-C5-O6 -116°; C4-C5-C7-O8 -176°; C5-C7-O8-C9 -75°; C3-C4-C10-C11 -55°,2.07

C=C/C=C(\C(=O)COC)C(C)(C)C:

conformer,shape,energy above the lowest (kJ/mol)
1,C1-C2-C3-C4 178°; C3-C4-C5-O6 108°; C4-C5-C7-O8 178°; C5-C7-O8-C9 75°; C3-C4-C10-C11 -107°,0.00
2,C1-C2-C3-C4 -179°; C3-C4-C5-O6 -109°; C4-C5-C7-O8 5°; C5-C7-O8-C9 -177°; C3-C4-C10-C11 108°,2.72
3,C1-C2-C3-C4 -178°; C3-C4-C5-O6 129°; C4-C5-C7-O8 -5°; C5-C7-O8-C9 -77°; C3-C4-C10-C11 24°,6.31
4,C1-C2-C3-C4 -41°; C3-C4-C5-O6 113°; C4-C5-C7-O8 179°; C5-C7-O8-C9 -75°; C3-C4-C10-C11 132°,6.55
5,C1-C2-C3-C4 178°; C3-C4-C5-O6 85°; C4-C5-C7-O8 -8°; C5-C7-O8-C9 178°; C3-C4-C10-C11 177°,7.58

Cc1cccc(C#Cc2ccccc2Cl)c1CO:

conformer,shape,energy above the lowest (kJ/mol)
1,C6-C16-C17-O18 85°; C16-C17-O18-H31 -60°,0.00
2,C6-C16-C17-O18 94°; C16-C17-O18-H31 -58°,0.26